A distorted molecule: calculated positions (Å) and forces (eV/Å, ±0.009); atoms in the order of the SMILES, hydrogens last

# O=C(O)C[C@H]1CC[C@@H]1F

Energy above the relaxed shape: 5.29 eV

atom x y z Fx Fy Fz
O1 1.60 -1.83 0.45 1.18 -3.45 0.17
C2 1.54 -1.14 1.40 -3.07 7.45 -3.66
O3 2.05 -1.00 2.56 2.55 -3.56 1.88
C4 0.83 0.35 1.02 -4.68 -5.96 1.94
C5 0.05 0.16 -0.25 4.95 1.98 -6.05
C6 -1.00 -0.78 -0.79 -2.10 10.94 7.93
C7 -1.62 0.49 -1.55 -5.67 -4.13 -1.72
C8 -0.88 1.29 -0.73 4.50 7.09 5.51
F9 -0.16 2.51 -1.36 -0.94 -2.28 0.36
H10 2.63 -1.83 2.64 -0.63 1.33 0.63
H11 1.51 1.10 0.98 1.71 2.28 0.16
H12 -0.07 0.42 1.75 1.83 0.71 -0.19
H13 0.93 0.18 -1.23 -2.08 0.06 2.64
H14 -1.59 -0.95 0.23 -0.02 0.60 -1.61
H15 -1.17 -1.58 -1.13 -0.02 -11.04 -5.26
H16 -1.26 0.55 -2.56 -0.10 -0.17 -0.45
H17 -2.81 0.53 -1.45 2.72 0.20 -0.68
H18 -1.27 1.97 0.15 -0.13 -2.06 -1.59